Computed geometry (isolated molecules, Å, at the energy minimum)

26
C13H12S
C -0.57 0.81 0.64
H 0.79 1.34 -3.32
C -0.29 -1.59 0.90
C 0.23 0.77 -0.48
H 0.92 -3.76 -0.11
C -0.83 -0.40 1.33
H -0.50 -2.50 1.44
C 0.54 -1.64 -0.25
C -1.12 2.10 1.10
C 0.80 -0.44 -0.96
H 0.46 1.69 -1.00
H 2.37 -3.82 -2.11
C 1.92 -2.89 -1.78
H -3.04 1.23 1.79
C 1.12 -2.86 -0.67
C -2.51 2.16 1.71
H -1.46 -0.39 2.21
C 1.61 -0.51 -2.13
H -1.10 3.37 2.93
H -0.83 2.95 0.50
H -1.03 1.58 3.26
C 2.16 -1.71 -2.52
C -1.31 2.37 2.58
H -3.12 3.02 1.46
S 2.04 0.92 -3.08
H 2.77 -1.75 -3.41

Structure: Sc1cccc2ccc(C3CC3)cc12

26
C10H10F3NO2
H 2.49 0.81 0.11
O 4.07 -0.98 1.90
H -0.65 -1.74 0.62
C -0.91 -0.75 0.26
C -0.15 0.35 0.66
C -1.57 1.79 -0.67
N 3.44 0.04 1.76
H 2.69 -2.69 1.26
C -3.47 0.87 -2.00
H 1.17 1.04 2.19
H 0.10 2.47 0.49
C -2.00 -0.58 -0.59
H -1.83 2.78 -1.02
C 2.33 -0.06 0.76
H 3.34 -1.46 -0.50
H -2.59 -1.43 -0.89
O 1.96 -2.47 0.67
C -0.48 1.61 0.18
F -3.06 0.87 -3.28
C 1.04 0.16 1.56
H 0.89 -0.70 2.20
F -4.38 -0.09 -1.88
C 2.35 -1.33 -0.07
H 1.64 -1.22 -0.88
C -2.32 0.69 -1.05
F -4.09 2.04 -1.80

Structure: O=N[C@@H](CO)Cc1ccc(C(F)(F)F)cc1

26
C11H8F2N4O
C 2.09 -4.44 -0.64
F 2.53 -4.46 0.64
H 2.21 -3.16 -3.07
C -1.10 2.20 0.48
C -2.13 3.38 2.26
H -1.04 3.32 -1.36
H -2.46 3.45 3.29
H 0.86 -2.52 0.97
H 1.31 -5.20 -0.73
H -0.21 1.20 -1.11
N -1.95 4.42 0.11
C -2.34 4.44 1.39
C -1.35 3.32 -0.32
H -2.83 5.35 1.73
C 1.74 -2.57 -2.30
C 0.57 -1.00 -0.53
N 0.72 -0.59 -1.78
C -1.50 2.23 1.81
O -0.29 -0.39 1.59
N -0.45 1.12 -0.13
N 1.31 -1.37 -2.68
H -1.32 1.39 2.45
C -0.10 -0.06 0.44
C 1.61 -3.06 -1.00
C 1.00 -2.24 -0.07
F 3.12 -4.80 -1.45

Structure: O=C(Nc1cccnc1)c1cc(C(F)F)cnn1